# Calculated electron affinities of radicals (isolated molecules, 298.15 K, from a machine-learned potential, ±0.5 kcal/mol)

| radical | anion | electron affinity (kcal/mol) |
| --- | --- | --- |
| CO[C](N)C(=O)OCBr | CO[C-](N)C(=O)OCBr | 34.6 |
| COC([NH])C(=O)OCBr | COC([NH-])C(=O)OCBr | 46.4 |